**Computed bonds broken and formed (isolated molecules, 298.15 K, bond dissociation enthalpies in kcal/mol, ±0.6 kcal/mol)**

CC#CC1C=CC=CC=C1 + C (methane) → CC#CC + C1=CC=CCC=C1: ΔH 2.6 kcal/mol
  broken: C-C in CC#CC1C=CC=CC=C1 97.4, C-H in C (methane) 104.7
  formed: C-C in CC#CC 125.1, C-H in C1=CC=CCC=C1 74.4

O=C(OC1CNCOC1)N1CCCCC1 + [H][H] (hydrogen) → C1CNCOC1 + O=C(O)N1CCCCC1: ΔH -14.8 kcal/mol
  broken: C-O in O=C(OC1CNCOC1)N1CCCCC1 89.6, H-H in [H][H] (hydrogen) 104.1
  formed: C-H in C1CNCOC1 100.9, O-H in O=C(O)N1CCCCC1 107.6